Computed bond dissociation enthalpy by substituent (isolated molecules, 298.15 K, ±1.9 kJ/mol):

substituent: molecule; product; bond dissociation enthalpy (kJ/mol)
mercapto: FC(Cl)CS; [F] + SC[CH]Cl; 464
allyl: C=CCCC(F)Cl; C=CCC[CH]Cl + [F]; 470
fluoro: FCC(F)Cl; FC[CH]Cl + [F]; 463
4-fluorophenyl: Fc1ccc(CC(F)Cl)cc1; Fc1ccc(C[CH]Cl)cc1 + [F]; 469
H: CC(F)Cl; C[CH]Cl + [F]; 469

ethynyl: C#CC(O)C(=O)OCCN; C#CC(O)C(=O)O[CH]CN + [H]; 415
nitro: NCCOC(=O)C(O)[N+](=O)[O-]; NC[CH]OC(=O)C(O)[N+](=O)[O-] + [H]; 416
dimethylamino: CN(C)C(O)C(=O)OCCN; CN(C)C(O)C(=O)O[CH]CN + [H]; 417
tert-butyl: CC(C)(C)C(O)C(=O)OCCN; CC(C)(C)C(O)C(=O)O[CH]CN + [H]; 413
benzyl: NCCOC(=O)C(O)Cc1ccccc1; NC[CH]OC(=O)C(O)Cc1ccccc1 + [H]; 414

mercapto: CN(CS)C(=O)CBr; C[N]C(=O)CBr + [CH2]S; 355
fluoro: CN(CF)C(=O)CBr; C[N]C(=O)CBr + [CH2]F; 399
methoxycarbonyl: COC(=O)CN(C)C(=O)CBr; [CH2]C(=O)OC + C[N]C(=O)CBr; 358
amino: CN(CN)C(=O)CBr; C[N]C(=O)CBr + [CH2]N; 358
cyclopropyl: CN(CC1CC1)C(=O)CBr; C[N]C(=O)CBr + [CH2]C1CC1; 366